## Calculated conformers (gas phase, atoms numbered as in the SMILES, hydrogens last, ±0.4 kJ/mol)

### C=C[C@@H](C)O/C=C/C=O

conformer: shape, relative energy (kJ/mol)
- 1: C1-C2-C3-C4 114°; C2-C3-O5-C6 77°; C3-O5-C6-C7 1°; C6-C7-C8-O9 -179°, 0.00
- 2: C1-C2-C3-C4 115°; C2-C3-O5-C6 159°; C3-O5-C6-C7 0°; C6-C7-C8-O9 180°, 3.14
- 3: C1-C2-C3-C4 -113°; C2-C3-O5-C6 76°; C3-O5-C6-C7 -176°; C6-C7-C8-O9 -180°, 4.32
- 4: C1-C2-C3-C4 10°; C2-C3-O5-C6 79°; C3-O5-C6-C7 0°; C6-C7-C8-O9 180°, 4.96
- 5: C1-C2-C3-C4 9°; C2-C3-O5-C6 156°; C3-O5-C6-C7 -1°; C6-C7-C8-O9 180°, 4.97

### C=C[C@@H](C)O/C=C\C=O

- 1: C1-C2-C3-C4 121°; C2-C3-O5-C6 68°; C3-O5-C6-C7 178°; C6-C7-C8-O9 180°, 0.00
- 2: C1-C2-C3-C4 -123°; C2-C3-O5-C6 159°; C3-O5-C6-C7 169°; C6-C7-C8-O9 179°, 4.29
- 3: C1-C2-C3-C4 115°; C2-C3-O5-C6 161°; C3-O5-C6-C7 170°; C6-C7-C8-O9 180°, 4.93
- 4: C1-C2-C3-C4 10°; C2-C3-O5-C6 158°; C3-O5-C6-C7 169°; C6-C7-C8-O9 180°, 5.87
- 5: C1-C2-C3-C4 5°; C2-C3-O5-C6 -60°; C3-O5-C6-C7 -170°; C6-C7-C8-O9 -180°, 6.11

### C[C@@H]1C=C1S(C)(=O)=O

- 1: C3-C4-S5-C6 136°, 0.00
- 2: C3-C4-S5-C6 -131°, 1.02

### C=Cc1ccc(CN)nn1

- 1: C1-C2-C3-C4 -2°; C5-C6-C7-N8 40°; C6-C7-N8-H18 73°, 0.00
- 2: C1-C2-C3-C4 2°; C5-C6-C7-N8 -174°; C6-C7-N8-H18 58°, 2.03
- 3: C1-C2-C3-C4 179°; C5-C6-C7-N8 180°; C6-C7-N8-H18 -57°, 3.26

### C[C@@H]1[C@@H](COc2nnco2)CC[C@@H]2S[C@H]([Si](C)(C)C)CCC[C@@H]12

- 1: C2-C3-C4-O5 56°; C3-C4-O5-C6 179°; C4-O5-C6-N7 0°; S14-C15-Si16-C17 -173°; C1 on C2 equatorial; C4 on C3 equatorial; S14 on C13 equatorial; C22 on C23 equatorial, 0.00
- 2: C2-C3-C4-O5 -180°; C3-C4-O5-C6 178°; C4-O5-C6-N7 -1°; S14-C15-Si16-C17 -173°; C1 on C2 equatorial; C4 on C3 equatorial; S14 on C13 equatorial; C22 on C23 equatorial, 2.40
- 3: C2-C3-C4-O5 55°; C3-C4-O5-C6 105°; C4-O5-C6-N7 2°; S14-C15-Si16-C17 68°; C1 on C2 equatorial; C4 on C3 equatorial; S14 on C13 equatorial; C22 on C23 equatorial, 4.28
- 4: C2-C3-C4-O5 173°; C3-C4-O5-C6 80°; C4-O5-C6-N7 1°; S14-C15-Si16-C17 167°; C1 on C2 equatorial; C4 on C3 equatorial; S14 on C13 equatorial; C22 on C23 equatorial, 12.12
- 5: C2-C3-C4-O5 177°; C3-C4-O5-C6 178°; C4-O5-C6-N7 1°; S14-C15-Si16-C17 -76°; C1 on C2 equatorial; C4 on C3 equatorial; S14 on C13 equatorial; C22 on C23 equatorial, 12.13

### CO[C@@H]1[C@@H](C)CCC[C@H]1C(C)C

- 1: C1-O2-C3-C4 -120°; C8-C9-C10-C11 -71°; O2 on C3 equatorial; C5 on C4 equatorial; C10 on C9 equatorial, 0.00
- 2: C1-O2-C3-C4 57°; C8-C9-C10-C11 80°; O2 on C3 equatorial; C5 on C4 equatorial; C10 on C9 equatorial, 6.56
- 3: C1-O2-C3-C4 -118°; C8-C9-C10-C11 -31°; O2 on C3 equatorial; C5 on C4 equatorial; C10 on C9 equatorial, 10.70
- 4: C1-O2-C3-C4 58°; C8-C9-C10-C11 -37°; O2 on C3 equatorial; C5 on C4 equatorial; C10 on C9 equatorial, 13.83
- 5: C1-O2-C3-C4 -153°; C8-C9-C10-C11 173°; O2 on C3 axial; C5 on C4 axial; C10 on C9 axial, 18.37